Computed conformers (gas phase, atoms numbered as in the SMILES, hydrogens last, from a machine-learned potential, ±0.1 kcal/mol):

C=C[C@H]1CCCCN1:

| conformer | shape | relative energy (kcal/mol) |
| --- | --- | --- |
| 1 | C1-C2-C3-C4 117°; C2 on C3 equatorial | 0.00 |
| 2 | C1-C2-C3-C4 -113°; C2 on C3 equatorial | 0.39 |
| 3 | C1-C2-C3-C4 6°; C2 on C3 equatorial | 1.79 |
| 4 | C1-C2-C3-C4 118° | 6.89 |
| 5 | C1-C2-C3-C4 -112° | 7.31 |

N#C[C@H](CN)CF:

| conformer | shape | relative energy (kcal/mol) |
| --- | --- | --- |
| 1 | C2-C3-C4-N5 -58°; C3-C4-N5-H11 -166°; C2-C3-C6-F7 -174° | 0.00 |
| 2 | C2-C3-C4-N5 62°; C3-C4-N5-H11 -71°; C2-C3-C6-F7 -176° | 0.64 |
| 3 | C2-C3-C4-N5 60°; C3-C4-N5-H11 62°; C2-C3-C6-F7 -174° | 0.86 |
| 4 | C2-C3-C4-N5 -63°; C3-C4-N5-H11 -172°; C2-C3-C6-F7 -67° | 1.09 |
| 5 | C2-C3-C4-N5 -179°; C3-C4-N5-H11 -154°; C2-C3-C6-F7 70° | 1.20 |